# Conformers (computed, gas phase, atoms numbered as in the SMILES, hydrogens last, from a machine-learned potential, ±0.4 kJ/mol)

## C1CC[C@@H]2C[C@@H]3CCC[C@@H]3[C@H]2CC1

conformer	shape	ΔE (kJ/mol)
1	differs in other angles	0.0
2	differs in other angles	3.3
3	differs in other angles	18.1

## C1CC[C@@H]2C[C@@H]3CCC[C@H]3[C@@H]2CC1

conformer	shape	ΔE (kJ/mol)
1	differs in other angles	0.0
2	differs in other angles	8.1
3	differs in other angles	22.3

## C1CC[C@@H]2C[C@H]3CCC[C@@H]3[C@@H]2CC1

conformer	shape	ΔE (kJ/mol)
1	differs in other angles	0.0
2	differs in other angles	8.7
3	differs in other angles	9.4
4	differs in other angles	10.3

## C1CC[C@@H]2C[C@@H]3CCC[C@@H]3C[C@@H]2CC1

conformer	shape	ΔE (kJ/mol)
1	differs in other angles	0.0
2	differs in other angles	6.1
3	differs in other angles	7.5
4	differs in other angles	10.4
5	differs in other angles	13.6

## C1CC[C@@H]2C[C@@H]3CCC[C@H]3C[C@H]2CC1

conformer	shape	ΔE (kJ/mol)
1	C3 on C4 equatorial; C7 on C6 equatorial; C9 on C10 equatorial; C13 on C12 equatorial	0.0
2	C3 on C4 equatorial; C7 on C6 equatorial; C9 on C10 equatorial; C13 on C12 equatorial	1.3
3	C3 on C4 equatorial; C7 on C6 equatorial; C9 on C10 equatorial; C13 on C12 equatorial	9.2
4	C3 on C4 equatorial; C7 on C6 equatorial; C9 on C10 equatorial; C13 on C12 equatorial	12.8

## C1CC[C@@H]2C[C@H]3CCC[C@@H]3C[C@H]2CC1

conformer	shape	ΔE (kJ/mol)
1	differs in other angles	0.0
2	differs in other angles	10.7
3	differs in other angles	13.8
4	differs in other angles	16.3